Computed proton affinities (isolated molecules, 298.15 K, from a machine-learned potential, ±0.5 kcal/mol):

C#CCC=CC(=O)CCO:

{"ion_formed": "C#CCC=CC(=[OH+])CCO", "atom": "O", "proton_affinity_kcal_per_mol": 213.2}

COC(=O)c1nc(C2CC2)co1:

{"ion_formed": "COC(=O)c1[nH+]c(C2CC2)co1", "atom": "N", "proton_affinity_kcal_per_mol": 216.9}
{"ion_formed": "COC(=[OH+])c1nc(C2CC2)co1", "atom": "O", "proton_affinity_kcal_per_mol": 204.1}
{"ion_formed": "C[OH+]C(=O)c1nc(C2CC2)co1", "atom": "O", "proton_affinity_kcal_per_mol": 184.9}

CC(=O)C1COC(O)C1:

{"ion_formed": "CC(=[OH+])C1COC(O)C1", "atom": "O", "proton_affinity_kcal_per_mol": 211.2}

O=C(C[SiH3])CC1CO1:

{"ion_formed": "[OH+]=C(C[SiH3])CC1CO1", "atom": "O", "proton_affinity_kcal_per_mol": 210.7}

C=COCC=CB(O)O:

{"ion_formed": "C=C[OH+]CC=CB(O)O", "atom": "O", "proton_affinity_kcal_per_mol": 188.5}
{"ion_formed": "C=COCC=CB(O)[OH2+]", "atom": "O", "proton_affinity_kcal_per_mol": 182.0}

CCOc1ncc(C(=O)OC2CCCO2)cc1Br:

{"ion_formed": "CCOc1[nH+]cc(C(=O)OC2CCCO2)cc1Br", "atom": "N", "proton_affinity_kcal_per_mol": 217.6}
{"ion_formed": "CCOc1ncc(C(=[OH+])OC2CCCO2)cc1Br", "atom": "O", "proton_affinity_kcal_per_mol": 208.1}
{"ion_formed": "CC[OH+]c1ncc(C(=O)OC2CCCO2)cc1Br", "atom": "O", "proton_affinity_kcal_per_mol": 188.4}

COc1c[nH]c2cc(S)ccc12:

{"ion_formed": "COc1c[nH]c2cc([SH2+])ccc12", "atom": "S", "proton_affinity_kcal_per_mol": 198.0}
{"ion_formed": "C[OH+]c1c[nH]c2cc(S)ccc12", "atom": "O", "proton_affinity_kcal_per_mol": 190.4}

CN(C)CNC(=O)C(N)CN:

{"ion_formed": "C[NH+](C)CNC(=O)C(N)CN", "atom": "N", "proton_affinity_kcal_per_mol": 235.3}
{"ion_formed": "CN(C)CNC(=O)C([NH3+])CN", "atom": "N", "proton_affinity_kcal_per_mol": 232.0}
{"ion_formed": "CN(C)CNC(=[OH+])C(N)CN", "atom": "O", "proton_affinity_kcal_per_mol": 230.7}
{"ion_formed": "CN(C)CNC(=O)C(N)C[NH3+]", "atom": "N", "proton_affinity_kcal_per_mol": 230.5}

Cc1ccc(CC(=O)C=CO)cc1:

{"ion_formed": "Cc1ccc(CC(=[OH+])C=CO)cc1", "atom": "O", "proton_affinity_kcal_per_mol": 209.7}

COS(=O)(=O)OCNC(C)=O:

{"ion_formed": "COS(=O)(=O)OCNC(C)=[OH+]", "atom": "O", "proton_affinity_kcal_per_mol": 209.6}

O=S(=O)(Nc1ccccc1)C1SCCCCc2[nH]cnc21:

{"ion_formed": "O=S(=O)(Nc1ccccc1)C1SCCCCc2[nH]c[nH+]c21", "atom": "N", "proton_affinity_kcal_per_mol": 234.4}
{"ion_formed": "O=S(=O)(Nc1ccccc1)C1[SH+]CCCCc2[nH]cnc21", "atom": "S", "proton_affinity_kcal_per_mol": 205.6}